# Bond strengths of O=CC1CC2CCCCC2(C#Cc2cc3cnccc3s2)C1, calculated (isolated molecules, 298.15 K, machine-learned potential, ±3 kJ/mol)

bond	radicals formed	bond dissociation enthalpy (kJ/mol)
C-C	[C]#CC12CCCCC1CC(C=O)C2 + [c]1cc2cnccc2s1	610
C-C	O=CC1C[C]2CCCCC2C1 + [C]#Cc1cc2cnccc2s1	497
C-H	O=CC1CC2CCCCC2(C#Cc2[c]c3cnccc3s2)C1 + hydrogen atom, [H]	494
C-H	O=CC1CC2CCCCC2(C#Cc2cc3cnc[c]c3s2)C1 + hydrogen atom, [H]	476
C-H	O=CC1CC2CCCCC2(C#Cc2cc3cn[c]cc3s2)C1 + hydrogen atom, [H]	452
C-H	O=CC1CC2CCCCC2(C#Cc2cc3[c]nccc3s2)C1 + hydrogen atom, [H]	446
C-H	O=CC1CC2CCC[CH]C2(C#Cc2cc3cnccc3s2)C1 + hydrogen atom, [H]	421
C-H	O=CC1CC2[CH]CCCC2(C#Cc2cc3cnccc3s2)C1 + hydrogen atom, [H]	418
C-H	O=CC1[CH]C2(C#Cc3cc4cnccc4s3)CCCCC2C1 + hydrogen atom, [H]	416
C-H	O=CC1CC2CC[CH]CC2(C#Cc2cc3cnccc3s2)C1 + hydrogen atom, [H]	415
C-H	O=CC1CC2C[CH]CCC2(C#Cc2cc3cnccc3s2)C1 + hydrogen atom, [H]	413
C-H	O=CC1[CH]C2CCCCC2(C#Cc2cc3cnccc3s2)C1 + hydrogen atom, [H]	411
C-H	O=CC1C[C]2CCCCC2(C#Cc2cc3cnccc3s2)C1 + hydrogen atom, [H]	400
C-H	O=[C]C1CC2CCCCC2(C#Cc2cc3cnccc3s2)C1 + hydrogen atom, [H]	375
C-H	O=C[C]1CC2CCCCC2(C#Cc2cc3cnccc3s2)C1 + hydrogen atom, [H]	364
C-C	formyl radical, [CH]=O + C(#CC12C[CH]CC1CCCC2)c1cc2cnccc2s1	341